## Conformers, calculated (gas phase, atoms numbered as in the SMILES, hydrogens last, ±0.4 kJ/mol)

### CC#CC(=O)CCC(=O)Cl

conformer,shape,relative energy (kJ/mol)
1,C3-C4-C6-C7 175°; C4-C6-C7-C8 -71°; C6-C7-C8-O9 -9°,0.00
2,C3-C4-C6-C7 179°; C4-C6-C7-C8 -179°; C6-C7-C8-O9 0°,1.92
3,C3-C4-C6-C7 180°; C4-C6-C7-C8 180°; C6-C7-C8-O9 0°,1.92
4,C3-C4-C6-C7 176°; C4-C6-C7-C8 57°; C6-C7-C8-O9 -142°,5.05
5,C3-C4-C6-C7 23°; C4-C6-C7-C8 62°; C6-C7-C8-O9 6°,6.95

### C=C[C@H](CCl)C[C@@H](C=C)C(F)(F)F

conformer,shape,relative energy (kJ/mol)
1,C1-C2-C3-C4 -119°; C2-C3-C4-Cl5 -62°; C2-C3-C6-C7 -59°; C3-C6-C7-C8 167°; C6-C7-C8-C9 -117°,0.00
2,C1-C2-C3-C4 -124°; C2-C3-C4-Cl5 64°; C2-C3-C6-C7 -59°; C3-C6-C7-C8 165°; C6-C7-C8-C9 -117°,2.52
3,C1-C2-C3-C4 8°; C2-C3-C4-Cl5 175°; C2-C3-C6-C7 58°; C3-C6-C7-C8 74°; C6-C7-C8-C9 -132°,2.73
4,C1-C2-C3-C4 -113°; C2-C3-C4-Cl5 178°; C2-C3-C6-C7 -141°; C3-C6-C7-C8 65°; C6-C7-C8-C9 -118°,3.32
5,C1-C2-C3-C4 -122°; C2-C3-C4-Cl5 178°; C2-C3-C6-C7 52°; C3-C6-C7-C8 68°; C6-C7-C8-C9 -133°,3.60

### O=C(O)c1cc2cccc(C3CC3)c2[nH]1

conformer,shape,relative energy (kJ/mol)
1,O1-C2-O3-H16 0°; O1-C2-C4-C5 179°; C9-C10-C11-C12 -113°,0.00
2,O1-C2-O3-H16 0°; O1-C2-C4-C5 1°; C9-C10-C11-C12 44°,5.36
3,O1-C2-O3-H16 0°; O1-C2-C4-C5 0°; C9-C10-C11-C12 144°,12.28
4,O1-C2-O3-H16 -180°; O1-C2-C4-C5 -179°; C9-C10-C11-C12 44°,17.72
5,O1-C2-O3-H16 -180°; O1-C2-C4-C5 -180°; C9-C10-C11-C12 144°,24.22